Bond dissociation enthalpies (calculated, gas phase, 298.15 K, machine-learned potential, ±0.6 kcal/mol)

**C=Cc1ccc(C(F)(F)F)cc1N(C)C**

bond,radicals formed,bond dissociation enthalpy (kcal/mol)
C-N,C=Cc1ccc(C(F)(F)F)cc1[N]C + methyl radical ([CH3]),69.3
C-H,[CH2]N(C)c1cc(C(F)(F)F)ccc1C=C + hydrogen atom ([H]),92.1
C-N,C=Cc1[c]cc(C(F)(F)F)cc1 + C[N]C,94.0
C-H,C=[C]c1ccc(C(F)(F)F)cc1N(C)C + hydrogen atom ([H]),102.1
C-C,C=Cc1cc[c]cc1N(C)C + F[C](F)F,110.7
C-H,[CH]=Cc1ccc(C(F)(F)F)cc1N(C)C + hydrogen atom ([H]),111.1
C-H,C=Cc1[c]cc(C(F)(F)F)cc1N(C)C + hydrogen atom ([H]),112.7
C-H,C=Cc1ccc(C(F)(F)F)[c]c1N(C)C + hydrogen atom ([H]),113.3
C-C,vinyl radical ([CH]=C) + CN(C)c1[c]ccc(C(F)(F)F)c1,113.5
C-H,C=Cc1c[c]c(C(F)(F)F)cc1N(C)C + hydrogen atom ([H]),114.6
C-F,C=Cc1ccc([C](F)F)cc1N(C)C + fluorine atom ([F]),118.3

**C=Cc1ccc(C(N)=O)cc1N**

bond,radicals formed,bond dissociation enthalpy (kcal/mol)
N-H,C=Cc1ccc(C(N)=O)cc1[NH] + hydrogen atom ([H]),90.8
C-N,C=Cc1ccc([C]=O)cc1N + amino radical ([NH2]),98.0
C-H,C=[C]c1ccc(C(N)=O)cc1N + hydrogen atom ([H]),100.0
C-C,C=Cc1cc[c]cc1N + N[C]=O,101.2
C-N,C=Cc1[c]cc(C(N)=O)cc1 + amino radical ([NH2]),103.9
N-H,C=Cc1ccc(C([NH])=O)cc1N + hydrogen atom ([H]),110.4
C-H,[CH]=Cc1ccc(C(N)=O)cc1N + hydrogen atom ([H]),111.5
C-H,C=Cc1c[c]c(C(N)=O)cc1N + hydrogen atom ([H]),111.7
C-H,C=Cc1ccc(C(N)=O)[c]c1N + hydrogen atom ([H]),112.1
C-H,C=Cc1[c]cc(C(N)=O)cc1N + hydrogen atom ([H]),112.7
C-C,vinyl radical ([CH]=C) + NC(=O)c1cc[c]c(N)c1,116.3

**C=Cc1ccc(C2CC2)c(C)c1**

bond,radicals formed,bond dissociation enthalpy (kcal/mol)
C-H,[CH2]c1cc(C=C)ccc1C1CC1 + hydrogen atom ([H]),89.9
C-H,C=Cc1ccc([C]2CC2)c(C)c1 + hydrogen atom ([H]),95.2
C-C,C=Cc1c[c]c(C2CC2)cc1 + methyl radical ([CH3]),102.2
C-H,C=[C]c1ccc(C2CC2)c(C)c1 + hydrogen atom ([H]),103.2
C-H,C=Cc1ccc(C2[CH]C2)c(C)c1 + hydrogen atom ([H]),108.8
C-H,[CH]=Cc1ccc(C2CC2)c(C)c1 + hydrogen atom ([H]),110.9
C-H,C=Cc1[c]c(C)c(C2CC2)cc1 + hydrogen atom ([H]),111.9
C-H,C=Cc1c[c]c(C2CC2)c(C)c1 + hydrogen atom ([H]),112.0
C-H,C=Cc1[c]cc(C2CC2)c(C)c1 + hydrogen atom ([H]),112.3
C-C,C=Cc1cc[c]c(C)c1 + [CH]1CC1,112.3
C-C,vinyl radical ([CH]=C) + Cc1c[c]ccc1C1CC1,116.1

**C=Cc1ccc(CC)cc1-c1ccccc1**

bond,radicals formed,bond dissociation enthalpy (kcal/mol)
C-C,[CH2]c1ccc(C=C)c(-c2ccccc2)c1 + methyl radical ([CH3]),76.6
C-H,C=Cc1ccc([CH]C)cc1-c1ccccc1 + hydrogen atom ([H]),86.4
C-H,[CH2]Cc1ccc(C=C)c(-c2ccccc2)c1 + hydrogen atom ([H]),101.8
C-H,C=[C]c1ccc(CC)cc1-c1ccccc1 + hydrogen atom ([H]),102.4
C-C,C=Cc1cc[c]cc1-c1ccccc1 + ethyl radical ([CH2]C),102.6
C-H,[CH]=Cc1ccc(CC)cc1-c1ccccc1 + hydrogen atom ([H]),111.1
C-H,C=Cc1[c]cc(CC)cc1-c1ccccc1 + hydrogen atom ([H]),112.1
C-H,C=Cc1ccc(CC)cc1-c1c[c]ccc1 + hydrogen atom ([H]),112.5
C-H,C=Cc1c[c]c(CC)cc1-c1ccccc1 + hydrogen atom ([H]),112.6
C-H,C=Cc1ccc(CC)[c]c1-c1ccccc1 + hydrogen atom ([H]),112.7
C-H,C=Cc1ccc(CC)cc1-c1cc[c]cc1 + hydrogen atom ([H]),112.8
C-H,C=Cc1ccc(CC)cc1-c1[c]cccc1 + hydrogen atom ([H]),112.8
C-C,vinyl radical ([CH]=C) + CCc1cc[c]c(-c2ccccc2)c1,114.8
C-C,C=Cc1[c]cc(CC)cc1 + phenyl radical ([c]1ccccc1),116.2